## Bonds broken and formed, calculated (isolated molecules, 298.15 K, bond dissociation enthalpies in kcal/mol, machine-learned potential, ±0.5 kcal/mol)

NC(=O)c1cnccc1CO + O (water) → NC(=O)c1cnccc1C(O)O + [H][H] (hydrogen): ΔH 10.9 kcal/mol
  broken: C-H in NC(=O)c1cnccc1CO 78.6, O-H in O (water) 118.6
  formed: C-O in NC(=O)c1cnccc1C(O)O 82.2, H-H in [H][H] (hydrogen) 104.1

NC(=O)c1cnccc1N + O (water) → NO (hydroxylamine) + NC(=O)c1cccnc1 (3-carbamoylpyridine): ΔH 53.4 kcal/mol
  broken: N-C in NC(=O)c1cnccc1N 109.3, O-H in O (water) 118.6
  formed: N-O in NO (hydroxylamine) 63.6, C-H in NC(=O)c1cccnc1 (3-carbamoylpyridine) 110.9

NCc1ccncc1-c1ccccc1 + F (hydrogen fluoride) → NCc1ccncc1F + c1ccccc1 (benzene): ΔH 15.3 kcal/mol
  broken: C-C in NCc1ccncc1-c1ccccc1 117.1, F-H in F (hydrogen fluoride) 136.3
  formed: C-F in NCc1ccncc1F 125.5, C-H in c1ccccc1 (benzene) 112.6

NCc1ccncc1C1CC1 + [H][H] (hydrogen) → c1cncc(C2CC2)c1 (3-cyclopropylpyridine) + CN (methylamine): ΔH -6.4 kcal/mol
  broken: C-C in NCc1ccncc1C1CC1 93.6, H-H in [H][H] (hydrogen) 104.1
  formed: C-H in c1cncc(C2CC2)c1 (3-cyclopropylpyridine) 111.4, C-H in CN (methylamine) 92.7

NCc1ccncc1N + BrBr (bromine) → NBr + NCc1ccncc1Br: ΔH 18.5 kcal/mol
  broken: N-C in NCc1ccncc1N 107.0, Br-Br in BrBr (bromine) 46.0
  formed: N-Br in NBr 52.1, C-Br in NCc1ccncc1Br 82.4